# Computed conformers of CO/C(=N/O)Nc1nsnc1Br (gas phase, atoms numbered as in the SMILES, hydrogens last, machine-learned potential, ±0.1 kcal/mol)

conformer: shape, ΔE (kcal/mol)
- 1: C1-O2-C3-N4 0°; C3-N4-O5-H16 -180°; O2-C3-N6-C7 -1°; C3-N6-C7-N8 1°, 0.00
- 2: C1-O2-C3-N4 6°; C3-N4-O5-H16 -175°; O2-C3-N6-C7 -9°; C3-N6-C7-N8 -117°, 1.17
- 3: C1-O2-C3-N4 6°; C3-N4-O5-H16 -178°; O2-C3-N6-C7 -160°; C3-N6-C7-N8 -135°, 4.08
- 4: C1-O2-C3-N4 7°; C3-N4-O5-H16 -68°; O2-C3-N6-C7 -131°; C3-N6-C7-N8 -10°; hydrogen bond O5-H···N8 1.90 Å, 4.49